**Reaction enthalpies from bond strengths (calculated, gas phase, 298.15 K, bond dissociation enthalpies in kJ/mol, from a machine-learned potential, ±2 kJ/mol)**

CS(=O)(=O)C1CCN(S)CC1 + chloromethane (CCl) -> dimethyl sulfone (CS(C)(=O)=O) + SN1CCC(Cl)CC1: ΔH -11.0 kJ/mol
  broken: S-C in CS(=O)(=O)C1CCN(S)CC1 300.3, C-Cl in chloromethane (CCl) 349.7
  formed: S-C in dimethyl sulfone (CS(C)(=O)=O) 302.3, C-Cl in SN1CCC(Cl)CC1 358.7